Relaxed molecules: computed positions (Å); atoms in no particular order

| atom | x (Å) | y (Å) | z (Å) |
| --- | --- | --- | --- |
| H1 | 0.966 | -2.382 | 1.498 |
| H2 | 0.970 | 1.592 | -0.008 |
| H3 | -0.136 | 2.188 | -2.174 |
| C4 | 0.813 | -1.376 | 1.894 |
| N5 | -1.271 | -0.189 | 1.700 |
| C6 | -0.030 | -0.320 | -0.347 |
| C7 | -1.122 | 0.436 | -1.131 |
| C8 | 0.963 | 0.803 | -0.759 |
| H9 | 0.262 | 0.585 | -2.819 |
| H10 | 0.236 | -1.235 | -0.884 |
| H11 | -1.852 | -0.155 | -1.678 |
| C12 | -0.222 | -0.643 | 1.097 |
| H13 | -1.644 | 1.143 | -0.486 |
| H14 | 1.773 | -0.855 | 1.856 |
| N15 | -2.213 | 0.208 | 2.223 |
| C16 | 0.004 | 1.142 | -1.919 |
| H17 | 0.518 | -1.463 | 2.937 |
| H18 | 1.986 | 0.520 | -0.999 |

SMILES: CC(=[N+]=[N-])C1CCC1

---

| atom | x (Å) | y (Å) | z (Å) |
| --- | --- | --- | --- |
| F1 | -1.932 | 0.618 | 0.662 |
| F2 | 0.703 | 2.686 | -1.433 |
| H3 | -1.665 | -1.933 | 1.606 |
| O4 | -0.735 | -0.829 | -0.582 |
| C5 | -0.880 | -1.198 | 1.715 |
| H6 | 0.053 | 0.498 | 0.770 |
| C7 | -0.791 | -0.183 | 0.631 |
| C8 | -0.423 | 0.039 | -1.677 |
| H9 | 1.750 | -0.410 | -1.785 |
| H10 | -0.126 | -1.940 | 3.535 |
| C11 | 1.508 | 1.621 | -1.569 |
| C12 | 1.030 | 0.390 | -1.687 |
| H13 | 2.552 | 1.895 | -1.579 |
| H14 | -0.681 | -0.529 | -2.567 |
| H15 | 0.730 | -0.455 | 2.846 |
| H16 | -1.045 | 0.932 | -1.639 |
| C17 | -0.050 | -1.199 | 2.754 |

SMILES: C=C[C@H](F)OC/C=C\F

---

| atom | x (Å) | y (Å) | z (Å) |
| --- | --- | --- | --- |
| H1 | -1.763 | -2.261 | 2.378 |
| H2 | 3.232 | -0.185 | -1.043 |
| C3 | 0.078 | 0.366 | -1.617 |
| H4 | 2.517 | 0.397 | -2.563 |
| H5 | 0.169 | 1.029 | -2.486 |
| C6 | 2.338 | -0.196 | -1.662 |
| N7 | -1.271 | -0.105 | 0.343 |
| H8 | 0.046 | -1.240 | 3.623 |
| H9 | -2.185 | -0.436 | 3.909 |
| H10 | -0.711 | 1.844 | -0.286 |
| H11 | 2.120 | -1.226 | -1.958 |
| H12 | -0.172 | -0.639 | -1.973 |
| H13 | -1.923 | 1.000 | -1.283 |
| O14 | 1.287 | 0.343 | -0.895 |
| H15 | -0.548 | 1.219 | 1.744 |
| Si16 | -1.236 | -1.005 | 2.929 |
| C17 | -1.010 | 0.873 | -0.699 |
| C18 | -0.969 | 0.223 | 1.538 |

SMILES: COCC/N=C/[SiH3]

---

| atom | x (Å) | y (Å) | z (Å) |
| --- | --- | --- | --- |
| C1 | -0.382 | -0.674 | -0.002 |
| B2 | 0.654 | -0.599 | -1.194 |
| O3 | 0.993 | 0.590 | -1.755 |
| O4 | 1.194 | -1.756 | -1.656 |
| H5 | -1.278 | -1.194 | -0.345 |
| N6 | -0.771 | 0.678 | 0.411 |
| N7 | -1.264 | 1.507 | 2.650 |
| H8 | 0.519 | 1.308 | -1.325 |
| C9 | -0.935 | 1.061 | 1.554 |
| H10 | 1.796 | -1.603 | -2.387 |
| H11 | -0.542 | 1.933 | 3.213 |
| H12 | 0.015 | -1.252 | 0.835 |

SMILES: N=C=NCB(O)O